# Conformers (computed, isolated molecules, atoms numbered as in the SMILES, hydrogens last, from a machine-learned potential, ±0.004 eV)

## Brc1cc2cccc(Cc3ccccc3)c2[nH]1

conformer: shape | ΔE (eV)
- 1: C7-C8-C9-C10 -129°; C8-C9-C10-C11 -127° | 0.000
- 2: C7-C8-C9-C10 2°; C8-C9-C10-C11 -96° | 0.091

## CSC1=CCC[C@H]1S(C)(=O)=O

- 1: C1-S2-C3-C4 -1°; C6-C7-S8-C9 177° | 0.000
- 2: C1-S2-C3-C4 151°; C6-C7-S8-C9 77° | 0.034
- 3: C1-S2-C3-C4 155°; C6-C7-S8-C9 -67° | 0.128
- 4: C1-S2-C3-C4 -85°; C6-C7-S8-C9 -70° | 0.139

## CCC[Si@](C)(CNC(N)=O)c1ccc2c(c1)CC2

- 1: C1-C2-C3-Si4 175°; C2-C3-Si4-C5 171°; C3-Si4-C6-N7 -77°; Si4-C6-N7-C8 116°; C6-N7-C8-N9 -171° | 0.000
- 2: C1-C2-C3-Si4 -179°; C2-C3-Si4-C5 -62°; C3-Si4-C6-N7 -167°; Si4-C6-N7-C8 -168°; C6-N7-C8-N9 -169° | 0.006
- 3: C1-C2-C3-Si4 -178°; C2-C3-Si4-C5 -57°; C3-Si4-C6-N7 -166°; Si4-C6-N7-C8 -169°; C6-N7-C8-N9 -169° | 0.007
- 4: C1-C2-C3-Si4 -178°; C2-C3-Si4-C5 -57°; C3-Si4-C6-N7 -70°; Si4-C6-N7-C8 168°; C6-N7-C8-N9 168° | 0.018
- 5: C1-C2-C3-Si4 -65°; C2-C3-Si4-C5 -43°; C3-Si4-C6-N7 -166°; Si4-C6-N7-C8 -169°; C6-N7-C8-N9 -169° | 0.028

## COC(=O)COCOCCO

- 1: C1-O2-C3-O4 1°; O2-C3-C5-O6 -163°; C3-C5-O6-C7 89°; C5-O6-C7-O8 -65°; O6-C7-O8-C9 -74° | 0.000
- 2: C1-O2-C3-O4 -1°; O2-C3-C5-O6 167°; C3-C5-O6-C7 -91°; C5-O6-C7-O8 62°; O6-C7-O8-C9 74° | 0.064
- 3: C1-O2-C3-O4 -1°; O2-C3-C5-O6 -32°; C3-C5-O6-C7 -87°; C5-O6-C7-O8 68°; O6-C7-O8-C9 73° | 0.134
- 4: C1-O2-C3-O4 1°; O2-C3-C5-O6 -168°; C3-C5-O6-C7 -70°; C5-O6-C7-O8 -141°; O6-C7-O8-C9 71° | 0.143
- 5: C1-O2-C3-O4 0°; O2-C3-C5-O6 173°; C3-C5-O6-C7 77°; C5-O6-C7-O8 65°; O6-C7-O8-C9 71° | 0.163